**Computed conformers (gas phase, atoms numbered as in the SMILES, hydrogens last, ±0.004 eV)**

**C[Si](C)(C/C=N/O)c1nnc2ccncc2n1**

conformer,shape,ΔE (eV)
1,C1-Si2-C4-C5 57°; Si2-C4-C5-N6 -102°; C5-N6-O7-H27 178°; C1-Si2-C8-N9 55°,0.000
2,C1-Si2-C4-C5 -60°; Si2-C4-C5-N6 101°; C5-N6-O7-H27 -178°; C1-Si2-C8-N9 141°,0.007
3,C1-Si2-C4-C5 -177°; Si2-C4-C5-N6 103°; C5-N6-O7-H27 -178°; C1-Si2-C8-N9 -123°,0.011
4,C1-Si2-C4-C5 -65°; Si2-C4-C5-N6 0°; C5-N6-O7-H27 -180°; C1-Si2-C8-N9 61°,0.016

**C[Si](C)(C/C=N\O)c1nnc2ccncc2n1**

conformer,shape,ΔE (eV)
1,C1-Si2-C4-C5 -178°; Si2-C4-C5-N6 89°; C5-N6-O7-H27 178°; C1-Si2-C8-N9 65°,0.000
2,C1-Si2-C4-C5 -175°; Si2-C4-C5-N6 89°; C5-N6-O7-H27 177°; C1-Si2-C8-N9 -126°,0.007
3,C1-Si2-C4-C5 -178°; Si2-C4-C5-N6 89°; C5-N6-O7-H27 176°; C1-Si2-C8-N9 38°,0.018
4,C1-Si2-C4-C5 -65°; Si2-C4-C5-N6 91°; C5-N6-O7-H27 178°; C1-Si2-C8-N9 -175°,0.032